Bonds broken and formed, calculated (isolated molecules, 298.15 K, bond dissociation enthalpies in kJ/mol, ±2 kJ/mol)

COCNC(=O)CCl + hydrogen chloride, Cl → O=C(CCl)NCOCCl + hydrogen, [H][H]; broken C-H in COCNC(=O)CCl 405.6, Cl-H in hydrogen chloride, Cl 431.1; formed C-Cl in O=C(CCl)NCOCCl 344.3, H-H in hydrogen, [H][H] 435.4; ΔH 836.7 - 779.7 = 57.0 kJ/mol

CC(=O)C(C)CCS + hydrogen, [H][H] → methane, C + CC(=O)CCCS; broken C-C in CC(=O)C(C)CCS 340.8, H-H in hydrogen, [H][H] 435.4; formed C-H in methane, C 438.0, C-H in CC(=O)CCCS 388.6; ΔH 776.2 - 826.6 = -50.4 kJ/mol

C=CC=CC(=O)C#N + chlorine, ClCl → N#CC(=O)Cl + C=CC=CCl; broken C-C in C=CC=CC(=O)C#N 431.4, Cl-Cl in chlorine, ClCl 242.0; formed C-Cl in N#CC(=O)Cl 334.8, C-Cl in C=CC=CCl 401.2; ΔH 673.4 - 736.0 = -62.6 kJ/mol